Conformers of O=C(Nc1cccc(Br)c1)N[C@H]1C[C@H]2CSC[C@H]2CCN1 (calculated, isolated molecules, atoms numbered as in the SMILES, hydrogens last, ±0.1 kcal/mol)

conformer: shape, ΔE (kcal/mol)
1: O1-C2-N3-C4 -2°; C2-N3-C4-C5 -169°; O1-C2-N11-C12 -152°; C2-N11-C12-C13 164°; hydrogen bond N3-H···N21 1.99 Å, 0.00
2: O1-C2-N3-C4 1°; C2-N3-C4-C5 5°; O1-C2-N11-C12 -150°; C2-N11-C12-C13 164°; hydrogen bond N3-H···N21 1.96 Å, 0.61
3: O1-C2-N3-C4 -8°; C2-N3-C4-C5 -179°; O1-C2-N11-C12 147°; C2-N11-C12-C13 -52°; hydrogen bond N3-H···N21 2.00 Å, 1.02
4: O1-C2-N3-C4 -3°; C2-N3-C4-C5 -6°; O1-C2-N11-C12 146°; C2-N11-C12-C13 -53°; hydrogen bond N3-H···N21 1.97 Å, 2.31
5: O1-C2-N3-C4 0°; C2-N3-C4-C5 -175°; O1-C2-N11-C12 -10°; C2-N11-C12-C13 77°, 3.15